## Conformers (calculated, isolated molecules, atoms numbered as in the SMILES, hydrogens last, from a machine-learned potential, ±0.4 kJ/mol)

### N[C@H]1SCCC[C@H]2O[C@@H](B(O)O)C[C@@H]21

conformer: shape | relative energy (kJ/mol)
- 1: H15-N1-C2-S3 52°; O8-C9-B10-O11 -175°; C9-B10-O11-H26 -178°; C9-B10-O12-H27 -2°; hydrogen bond O12-H···O8 2.16 Å | 0.00
- 2: H15-N1-C2-S3 53°; O8-C9-B10-O11 6°; C9-B10-O11-H26 -2°; C9-B10-O12-H27 -179°; hydrogen bond O11-H···O8 2.12 Å | 3.92
- 3: H15-N1-C2-S3 56°; O8-C9-B10-O11 6°; C9-B10-O11-H26 -2°; C9-B10-O12-H27 -179°; hydrogen bond O11-H···O8 2.17 Å | 4.46
- 4: H15-N1-C2-S3 55°; O8-C9-B10-O11 19°; C9-B10-O11-H26 179°; C9-B10-O12-H27 -176° | 35.75

### CN[C@H]1CN[C@]2(Br)S[C@H](/C=C/c3ncn[nH]3)CC[C@@H]12

- 1: C1-N2-C3-C4 67°; S8-C9-C10-C11 110°; C10-C11-C12-N13 0°; N5 on C6 equatorial; Br7 on C6 axial; C10 on C9 equatorial; C3 on C19 equatorial | 0.00
- 2: C1-N2-C3-C4 162°; S8-C9-C10-C11 110°; C10-C11-C12-N13 0°; N5 on C6 equatorial; Br7 on C6 axial; C10 on C9 equatorial; C3 on C19 equatorial | 3.40
- 3: C1-N2-C3-C4 67°; S8-C9-C10-C11 -121°; C10-C11-C12-N13 1°; N5 on C6 equatorial; Br7 on C6 axial; C10 on C9 equatorial; C3 on C19 equatorial | 3.47
- 4: C1-N2-C3-C4 67°; S8-C9-C10-C11 110°; C10-C11-C12-N13 -174°; N5 on C6 equatorial; Br7 on C6 axial; C10 on C9 equatorial; C3 on C19 equatorial | 3.56
- 5: C1-N2-C3-C4 67°; S8-C9-C10-C11 -119°; C10-C11-C12-N13 179°; N5 on C6 equatorial; Br7 on C6 axial; C10 on C9 equatorial; C3 on C19 equatorial | 4.76